Computed electron affinities of radicals (isolated molecules, 298.15 K, from a machine-learned potential, ±1.8 kJ/mol):

radical	anion	electron affinity (kJ/mol)
[C]#CC[SiH2]C	[C-]#CC[SiH2]C	282
[C]#CC[SiH2]C#C	[C-]#CC[SiH2]C#C	294
[C]#C[SiH2]CC#C	[C-]#C[SiH2]CC#C	342